## Computed conformers (isolated molecules, atoms numbered as in the SMILES, hydrogens last, ±0.1 kcal/mol)

### CC(C)(C)[C@@H](Cl)CCC1CCC1

conformer  shape                                                                      ΔE (kcal/mol)
1          C1-C2-C5-Cl6 175°; C2-C5-C7-C8 171°; C5-C7-C8-C9 -178°; C7-C8-C9-C10 -67°  0.00
2          C1-C2-C5-Cl6 57°; C2-C5-C7-C8 174°; C5-C7-C8-C9 -60°; C7-C8-C9-C10 -62°    0.02
3          C1-C2-C5-Cl6 57°; C2-C5-C7-C8 174°; C5-C7-C8-C9 -60°; C7-C8-C9-C10 -168°   1.03
4          C1-C2-C5-Cl6 57°; C2-C5-C7-C8 171°; C5-C7-C8-C9 -173°; C7-C8-C9-C10 58°    1.43
5          C1-C2-C5-Cl6 -64°; C2-C5-C7-C8 170°; C5-C7-C8-C9 -177°; C7-C8-C9-C10 51°   1.94

### N#C[C@@H]1CCC[C@H](F)O1

conformer  shape                                     ΔE (kcal/mol)
1          C2 on C3 axial; F8 on C7 axial            0.00
2          C2 on C3 equatorial; F8 on C7 equatorial  2.16
3          differs in other angles                   3.59
4          differs in other angles                   4.14

### CC[C@@H](O)[C@@H](C)O

conformer  shape                                                                                                    ΔE (kcal/mol)
1          C1-C2-C3-O4 58°; C2-C3-O4-H14 169°; C2-C3-C5-C6 64°; C3-C5-O7-H19 173°; hydrogen bond O4-H···O7 2.14 Å   0.00
2          C1-C2-C3-O4 57°; C2-C3-O4-H14 51°; C2-C3-C5-C6 64°; C3-C5-O7-H19 39°; hydrogen bond O7-H···O4 2.16 Å     0.33
3          C1-C2-C3-O4 -65°; C2-C3-O4-H14 171°; C2-C3-C5-C6 60°; C3-C5-O7-H19 169°; hydrogen bond O4-H···O7 2.18 Å  0.44
4          C1-C2-C3-O4 -63°; C2-C3-O4-H14 -69°; C2-C3-C5-C6 60°; C3-C5-O7-H19 48°; hydrogen bond O7-H···O4 2.20 Å   0.54
5          C1-C2-C3-O4 62°; C2-C3-O4-H14 82°; C2-C3-C5-C6 173°; C3-C5-O7-H19 73°; hydrogen bond O4-H···O7 2.26 Å    0.78

### CC[C@@H](O)[C@H](C)O

conformer  shape                                                                                                     ΔE (kcal/mol)
1          C1-C2-C3-O4 65°; C2-C3-O4-H14 174°; C2-C3-C5-C6 -59°; C3-C5-O7-H19 166°; hydrogen bond O4-H···O7 2.23 Å   0.00
2          C1-C2-C3-O4 64°; C2-C3-O4-H14 168°; C2-C3-C5-C6 -59°; C3-C5-O7-H19 -69°; hydrogen bond O4-H···O7 2.26 Å   0.36
3          C1-C2-C3-O4 178°; C2-C3-O4-H14 174°; C2-C3-C5-C6 -57°; C3-C5-O7-H19 171°; hydrogen bond O4-H···O7 2.20 Å  0.49
4          C1-C2-C3-O4 178°; C2-C3-O4-H14 167°; C2-C3-C5-C6 -58°; C3-C5-O7-H19 -69°; hydrogen bond O4-H···O7 2.22 Å  0.84